Conformers of CC(=O)CN(C=O)Cc1cccs1, calculated (isolated molecules, atoms numbered as in the SMILES, hydrogens last, machine-learned potential, ±0.4 kJ/mol)

{"conformer": "1", "shape": "C1-C2-C4-N5 -172°; C2-C4-N5-C6 88°; C4-N5-C6-O7 6°; C4-N5-C8-C9 -63°; N5-C8-C9-C10 130°", "delta_e_kj_per_mol": 0.0}
{"conformer": "2", "shape": "C1-C2-C4-N5 39°; C2-C4-N5-C6 -95°; C4-N5-C6-O7 2°; C4-N5-C8-C9 -73°; N5-C8-C9-C10 89°", "delta_e_kj_per_mol": 1.1}
{"conformer": "3", "shape": "C1-C2-C4-N5 -169°; C2-C4-N5-C6 -109°; C4-N5-C6-O7 177°; C4-N5-C8-C9 50°; N5-C8-C9-C10 -117°", "delta_e_kj_per_mol": 4.5}
{"conformer": "4", "shape": "C1-C2-C4-N5 29°; C2-C4-N5-C6 -92°; C4-N5-C6-O7 3°; C4-N5-C8-C9 -75°; N5-C8-C9-C10 -87°", "delta_e_kj_per_mol": 5.4}
{"conformer": "5", "shape": "C1-C2-C4-N5 174°; C2-C4-N5-C6 122°; C4-N5-C6-O7 171°; C4-N5-C8-C9 -75°; N5-C8-C9-C10 -78°", "delta_e_kj_per_mol": 7.1}